Calculated vibrations (gas phase, harmonic)

C#CCOC(=O)[C@@H](O)C(C)(C)C, C9H14O3

Vibrational wavenumbers, cm⁻¹: 25, 45, 62, 91, 162, 214, 228, 249, 255, 271, 287, 295, 317, 348, 366, 383, 393, 409, 440, 540, 605, 646, 685, 690, 753, 814, 900, 935, 954, 957, 963, 968, 1026, 1048, 1056, 1058, 1126, 1211, 1251, 1260, 1278, 1304, 1314, 1353, 1401, 1403, 1408, 1434, 1458, 1485, 1486, 1492, 1497, 1511, 1515, 1527, 1786, 2185, 3031, 3032, 3036, 3056, 3092, 3101, 3105, 3108, 3120, 3124, 3135, 3150, 3462, 3760
Zero-point energy: 571 kJ/mol
Entropy at 298.15 K (vibrations below 60 cm^-1 counted as 60): 479.9 J/(mol K)
Rotational constants (GHz): 1.482, 0.643, 0.559

CC(C)(C=O)[C@@]12CSCC[C@@H]1[C@@H]1OCC[C@@H]1N2, C13H21NO2S

Vibrational wavenumbers, cm⁻¹: 38, 83, 97, 119, 170, 183, 200, 230, 239, 248, 261, 275, 296, 314, 345, 358, 376, 395, 406, 431, 452, 467, 510, 572, 620, 646, 662, 674, 687, 763, 790, 816, 848, 864, 873, 882, 900, 923, 935, 946, 958, 968, 983, 1000, 1022, 1029, 1034, 1057, 1072, 1092, 1109, 1141, 1146, 1156, 1180, 1199, 1211, 1226, 1239, 1244, 1246, 1259, 1281, 1305, 1313, 1324, 1328, 1333, 1355, 1371, 1377, 1392, 1402, 1410, 1416, 1433, 1451, 1472, 1485, 1490, 1498, 1501, 1506, 1509, 1524, 1525, 1740, 2960, 3027, 3033, 3033, 3043, 3049, 3055, 3061, 3062, 3078, 3091, 3104, 3108, 3109, 3112, 3115, 3120, 3121, 3128, 3137, 3569
Zero-point energy: 869 kJ/mol
Entropy at 298.15 K (vibrations below 60 cm^-1 counted as 60): 512.6 J/(mol K)
Rotational constants (GHz): 0.676, 0.402, 0.334

CC(C)(C=O)[C@@]12CSCC[C@@H]1[C@H]1OCC[C@H]1N2, C13H21NO2S

Vibrational wavenumbers, cm⁻¹: 75, 82, 98, 125, 162, 179, 191, 214, 227, 244, 251, 264, 282, 314, 325, 342, 360, 385, 410, 436, 442, 472, 520, 580, 625, 651, 665, 682, 700, 764, 798, 819, 867, 869, 877, 888, 916, 923, 941, 944, 966, 974, 991, 1012, 1022, 1032, 1052, 1060, 1074, 1090, 1108, 1116, 1139, 1160, 1176, 1206, 1214, 1222, 1236, 1247, 1250, 1260, 1277, 1297, 1313, 1322, 1329, 1337, 1359, 1371, 1375, 1394, 1400, 1406, 1416, 1433, 1448, 1471, 1488, 1493, 1495, 1497, 1506, 1510, 1523, 1530, 1745, 2945, 3003, 3025, 3033, 3034, 3046, 3050, 3056, 3059, 3060, 3074, 3101, 3103, 3109, 3117, 3119, 3120, 3123, 3126, 3150, 3535
Zero-point energy: 869 kJ/mol
Entropy at 298.15 K (vibrations below 60 cm^-1 counted as 60): 513.7 J/(mol K)
Rotational constants (GHz): 0.699, 0.386, 0.343

CC(C)(C=O)[C@@]12CSCC[C@H]1[C@@H]1OCC[C@@H]1N2, C13H21NO2S

Vibrational wavenumbers, cm⁻¹: 56, 97, 105, 119, 154, 163, 214, 222, 240, 270, 294, 296, 311, 329, 340, 347, 356, 376, 407, 436, 469, 499, 544, 582, 606, 627, 652, 672, 711, 719, 766, 821, 837, 856, 871, 882, 895, 926, 945, 953, 957, 968, 1000, 1007, 1026, 1028, 1061, 1078, 1084, 1104, 1117, 1126, 1136, 1164, 1176, 1198, 1211, 1213, 1230, 1250, 1258, 1263, 1276, 1284, 1319, 1323, 1331, 1341, 1354, 1365, 1378, 1398, 1402, 1412, 1431, 1436, 1444, 1475, 1480, 1480, 1490, 1497, 1503, 1514, 1518, 1526, 1759, 2950, 2998, 3014, 3031, 3040, 3040, 3046, 3051, 3061, 3066, 3103, 3104, 3105, 3115, 3116, 3118, 3122, 3129, 3133, 3162, 3574
Zero-point energy: 870 kJ/mol
Entropy at 298.15 K (vibrations below 60 cm^-1 counted as 60): 510.0 J/(mol K)
Rotational constants (GHz): 0.672, 0.385, 0.324

COc1cc(C(N)=O)cc(N)c1Oc1ccncc1CO, C14H15N3O4

Vibrational wavenumbers, cm⁻¹: 26, 38, 55, 56, 85, 103, 122, 148, 154, 161, 176, 213, 225, 242, 278, 312, 320, 350, 354, 366, 382, 410, 441, 449, 477, 492, 508, 532, 550, 560, 583, 596, 613, 622, 638, 655, 684, 735, 770, 773, 806, 820, 842, 847, 889, 894, 943, 945, 986, 995, 1005, 1061, 1077, 1083, 1107, 1138, 1182, 1184, 1189, 1215, 1223, 1228, 1244, 1272, 1278, 1281, 1339, 1344, 1354, 1379, 1413, 1444, 1455, 1474, 1492, 1507, 1513, 1515, 1525, 1551, 1620, 1625, 1641, 1644, 1650, 1671, 1760, 3028, 3032, 3106, 3107, 3162, 3166, 3177, 3198, 3209, 3222, 3566, 3594, 3676, 3724, 3761
Zero-point energy: 745 kJ/mol
Entropy at 298.15 K (vibrations below 60 cm^-1 counted as 60): 594.2 J/(mol K)
Rotational constants (GHz): 0.576, 0.189, 0.168

CN(C)C(=O)CC(=O)c1ccco1, C9H11NO3

Vibrational wavenumbers, cm⁻¹: 24, 50, 65, 90, 103, 130, 156, 173, 200, 253, 311, 372, 416, 462, 498, 539, 594, 607, 645, 686, 735, 777, 835, 866, 900, 913, 933, 959, 1001, 1043, 1075, 1090, 1111, 1134, 1148, 1182, 1203, 1233, 1274, 1285, 1306, 1341, 1434, 1437, 1456, 1476, 1492, 1501, 1509, 1514, 1517, 1558, 1603, 1709, 1729, 3029, 3032, 3083, 3091, 3091, 3152, 3179, 3190, 3254, 3269, 3289
Zero-point energy: 504 kJ/mol
Entropy at 298.15 K (vibrations below 60 cm^-1 counted as 60): 476.6 J/(mol K)
Rotational constants (GHz): 1.394, 0.535, 0.458